Computed positions (Å), relaxed molecules. Atoms in the order of the SMILES, hydrogens last

Positions:
N1 1.232 -1.688 -2.195
C2 1.320 -1.197 -1.152
C3 1.311 -0.552 0.155
C4 0.703 -1.432 1.268
C5 0.103 -0.432 2.283
C6 0.263 0.963 1.653
C7 0.435 0.711 0.168
O8 -0.848 0.381 -0.385
P9 -1.212 0.818 -1.863
O10 -0.255 1.735 -2.467
O11 -1.487 -0.515 -2.653
O12 -2.676 1.349 -1.628
H13 2.330 -0.257 0.408
H14 1.454 -2.087 1.702
H15 -0.077 -2.057 0.841
H16 -0.947 -0.658 2.447
H17 0.603 -0.487 3.247
H18 1.168 1.451 2.019
H19 -0.577 1.626 1.844
H20 0.866 1.537 -0.392
H21 -0.667 -0.973 -2.888
H22 -3.039 1.762 -2.415

Bonds of each atom but hydrogen, with their lengths:
N1: C2 1.156
C2: N1 1.156, C3 1.458
C3: C2 1.458, C4 1.544, C7 1.537, H13 1.091
C4: C3 1.544, C5 1.546, H14 1.087, H15 1.087
C5: C4 1.546, C6 1.539, H16 1.086, H17 1.087
C6: C5 1.539, C7 1.516, H18 1.091, H19 1.087
C7: C3 1.537, C6 1.516, O8 1.436, H20 1.087
O8: C7 1.436, P9 1.584
P9: O8 1.584, O10 1.457, O11 1.574, O12 1.575
O10: P9 1.457
O11: P9 1.574, H21 0.968
O12: P9 1.575, H22 0.960

Double bond: P9=O10
Triple bond: N1#C2

SMILES: N#C[C@@H]1CCC[C@@H]1OP(=O)(O)O

Positions:
C1 -0.175 0.999 -2.269
S2 -0.906 2.281 -1.234
C3 -2.421 1.437 -0.718
C4 -2.065 0.214 0.087
O5 -2.173 -0.896 -0.399
C6 -1.549 0.423 1.492
C7 -0.555 -0.661 1.925
O8 -1.183 -1.921 1.990
C9 0.680 -0.657 1.040
C10 1.468 0.492 0.950
C11 2.583 0.534 0.125
C12 2.916 -0.593 -0.617
Cl13 4.293 -0.544 -1.668
C14 2.160 -1.752 -0.532
C15 1.045 -1.776 0.300
H16 0.081 0.116 -1.689
H17 -0.851 0.735 -3.080
H18 0.734 1.429 -2.681
H19 -3.017 1.149 -1.581
H20 -2.963 2.159 -0.107
H21 -1.108 1.416 1.571
H22 -2.412 0.387 2.162
H23 -0.241 -0.435 2.946
H24 -1.635 -2.036 1.145
H25 1.210 1.374 1.522
H26 3.190 1.424 0.054
H27 2.438 -2.621 -1.110
H28 0.456 -2.679 0.378

Bonds of each atom but hydrogen, with their lengths:
C1: S2 1.803, H16 1.087, H17 1.088, H18 1.087
S2: C1 1.803, C3 1.809
C3: S2 1.809, C4 1.507, H19 1.088, H20 1.090
C4: C3 1.507, O5 1.217, C6 1.511
O5: C4 1.217
C6: C4 1.511, C7 1.533, H21 1.089, H22 1.093
C7: C6 1.533, O8 1.409, C9 1.519, H23 1.092
O8: C7 1.409, H24 0.965
C9: C7 1.519, C10 1.396, C15 1.390
C10: C9 1.396, C11 1.388, H25 1.082
C11: C10 1.388, C12 1.390, H26 1.080
C12: C11 1.390, Cl13 1.733, C14 1.386
Cl13: C12 1.733
C14: C12 1.386, C15 1.391, H27 1.080
C15: C9 1.390, C14 1.391, H28 1.081

Double bond: C4=O5
Aromatic bonds: C9:C10, C9:C15, C10:C11, C11:C12, C12:C14, C14:C15

SMILES: CSCC(=O)C[C@@H](O)c1ccc(Cl)cc1